# Calculated enthalpies of homolysis of CC(=O)NCC=CC(=O)CC#N (isolated molecules, 298.15 K, ±0.5 kcal/mol)

bond	radicals formed	enthalpy of homolysis (kcal/mol)
C-H	CC(=O)N[CH]C=CC(=O)CC#N + hydrogen atom, [H]	70.6
C-C	CC(=O)NCC=C[C]=O + [CH2]C#N	74.7
C-N	CC([NH])=O + [CH2]C=CC(=O)CC#N	77.2
C-C	methyl radical, [CH3] + N#CCC(=O)C=CCN[C]=O	89.7
C-H	CC(=O)NCC=CC(=O)[CH]C#N + hydrogen atom, [H]	89.7
C-C	[CH2]NC(C)=O + [CH]=CC(=O)CC#N	95.3
C-N	acetyl radical, C[C]=O + N#CCC(=O)C=CC[NH]	96.4
C-C	[CH]=CCNC(C)=O + N#CC[C]=O	99.1
C-H	[CH2]C(=O)NCC=CC(=O)CC#N + hydrogen atom, [H]	99.3
C-H	CC(=O)NCC=[C]C(=O)CC#N + hydrogen atom, [H]	105.3
N-H	CC(=O)[N]CC=CC(=O)CC#N + hydrogen atom, [H]	107.9
C-H	CC(=O)NC[C]=CC(=O)CC#N + hydrogen atom, [H]	108.7
C-C	[CH2]C(=O)C=CCNC(C)=O + [C]#N	112.5